Calculated positions (Å), relaxed positions (Å), forces (eV/Å, ±0.009) and work on the way back, half of force times distance (eV), distorted molecules. Atoms in the order of the SMILES, hydrogens last

**N#C[C@@H](CB(O)O)C(F)F**

16
positions, relaxed positions, forces, work
N -0.738 0.253 2.754 -0.750 0.224 2.745 0.075 0.167 -0.843 0.001
C -0.662 0.457 1.610 -0.670 0.445 1.614 -0.273 -0.310 1.314 0.006
C -0.575 0.629 0.177 -0.579 0.647 0.165 0.167 0.208 -1.069 0.008
C 0.110 -0.586 -0.480 0.114 -0.549 -0.499 0.664 1.171 -0.832 0.031
B 1.653 -0.684 -0.109 1.640 -0.684 -0.106 -0.637 -0.620 -0.084 0.004
O 2.291 0.415 0.302 2.277 0.429 0.336 0.311 0.879 0.341 0.010
O 2.377 -1.829 -0.200 2.350 -1.840 -0.230 -1.398 -2.405 -1.091 0.048
C -1.970 0.870 -0.436 -1.974 0.872 -0.392 -0.113 -1.232 3.265 0.071
F -2.486 1.961 0.172 -2.529 1.967 0.172 -0.323 0.565 -0.028 0.009
F -1.876 1.101 -1.704 -1.880 1.107 -1.725 0.083 0.311 -2.210 0.024
H 0.021 1.542 -0.010 -0.008 1.560 -0.017 -0.278 -0.384 -0.012 0.001
H 0.068 -0.428 -1.585 0.054 -0.416 -1.582 -0.035 -0.118 0.634 0.000
H -0.442 -1.477 -0.277 -0.436 -1.465 -0.266 -0.334 -0.692 0.226 -0.004
H 3.204 0.240 0.542 3.200 0.267 0.546 -0.010 0.040 -0.061 0.000
H 1.815 -2.602 -0.551 1.832 -2.588 -0.524 1.500 1.900 0.959 0.039
H -2.677 0.030 -0.204 -2.644 0.026 -0.238 0.599 0.520 -0.511 0.018

Sum of the work: 0.265 eV. Energy above the relaxed shape: 0.262 eV

**C[S@@](=O)[C@H]1C(=O)N[C@@H]1[Si](C)(C)C**

27
positions, relaxed positions, forces, work
C -1.460 1.572 -3.263 -1.460 1.572 -3.263 -0.009 -0.031 0.001 0.000
S -2.060 0.822 -1.749 -2.060 0.822 -1.749 -0.001 0.006 -0.015 0.000
O -2.363 -0.600 -2.042 -2.363 -0.600 -2.042 0.009 -0.005 0.007 0.000
C -0.466 0.831 -0.920 -0.466 0.831 -0.920 0.005 0.018 -0.017 0.000
C -0.004 2.220 -0.430 -0.004 2.220 -0.430 0.019 0.001 -0.059 0.000
O 0.324 3.246 -0.969 0.324 3.246 -0.969 -0.020 -0.035 0.033 0.000
N -0.118 1.830 0.868 -0.118 1.830 0.868 0.015 -0.077 0.058 0.000
C -0.560 0.444 0.581 -0.560 0.444 0.581 -0.117 -0.094 -0.059 0.000
Si 0.565 -0.963 1.156 0.565 -0.963 1.156 1.317 1.429 0.238 0.000
C 2.270 -0.679 0.454 2.270 -0.679 0.454 0.186 0.579 0.257 0.000
C 0.626 -0.929 3.022 0.626 -0.929 3.022 -0.142 -0.232 -0.062 0.000
C 0.102 -2.487 0.383 -0.188 -2.542 0.522 -5.812 -0.950 2.859 1.068
H -2.315 1.697 -3.923 -2.315 1.697 -3.923 0.004 0.000 0.012 0.000
H -1.009 2.533 -3.020 -1.009 2.533 -3.020 0.006 0.015 0.001 0.000
H -0.734 0.896 -3.712 -0.734 0.896 -3.712 -0.001 0.006 0.000 0.000
H 0.249 0.284 -1.535 0.249 0.284 -1.535 0.004 -0.003 0.009 0.000
H 0.067 2.326 1.724 0.067 2.326 1.724 0.003 0.002 0.003 0.000
H -1.598 0.279 0.886 -1.598 0.279 0.886 -0.029 0.017 -0.001 0.000
H 2.971 -1.411 0.859 2.971 -1.411 0.859 -0.023 -0.023 0.019 0.000
H 2.646 0.313 0.707 2.646 0.313 0.707 0.175 0.038 -0.054 0.000
H 2.287 -0.779 -0.631 2.287 -0.779 -0.631 -0.058 -0.013 -0.009 0.000
H 1.032 0.014 3.391 1.032 0.014 3.391 0.007 0.018 -0.071 0.000
H -0.368 -1.060 3.453 -0.368 -1.060 3.453 0.009 0.001 0.022 0.000
H 1.261 -1.730 3.403 1.261 -1.730 3.403 -0.004 0.011 0.006 0.000
H -0.349 -2.491 -0.555 -0.349 -2.491 -0.555 0.030 -0.020 -2.002 0.000
H -1.158 -2.726 0.986 -1.158 -2.726 0.986 3.080 0.889 -1.278 0.000
H 0.453 -3.399 0.733 0.453 -3.399 0.733 1.348 -1.553 0.099 0.000

Sum of the work: 1.068 eV. Energy above the relaxed shape: 1.479 eV